**Computed conformers (isolated molecules, atoms numbered as in the SMILES, hydrogens last, ±0.1 kcal/mol)**

CCO[C@@H]1COCC[C@@H]1OC[C@]1(C)c2nnsc2C[C@@H]1Br:

conformer	shape	relative energy (kcal/mol)
1	C1-C2-O3-C4 70°; C2-O3-C4-C5 -171°; C8-C9-O10-C11 70°; C9-O10-C11-C12 173°; O10-C11-C12-C13 179°; O3 on C4 equatorial; O10 on C9 axial	0.00
2	C1-C2-O3-C4 -179°; C2-O3-C4-C5 -81°; C8-C9-O10-C11 159°; C9-O10-C11-C12 -159°; O10-C11-C12-C13 -178°; O3 on C4 equatorial; O10 on C9 axial	0.11
3	C1-C2-O3-C4 164°; C2-O3-C4-C5 -157°; C8-C9-O10-C11 161°; C9-O10-C11-C12 -108°; O10-C11-C12-C13 -179°; O3 on C4 axial; O10 on C9 equatorial	2.01
4	C1-C2-O3-C4 78°; C2-O3-C4-C5 -129°; C8-C9-O10-C11 78°; C9-O10-C11-C12 -135°; O10-C11-C12-C13 -174°; O3 on C4 axial; O10 on C9 equatorial	2.10
5	C1-C2-O3-C4 -177°; C2-O3-C4-C5 -80°; C8-C9-O10-C11 143°; C9-O10-C11-C12 -179°; O10-C11-C12-C13 -65°; O3 on C4 equatorial; O10 on C9 axial	2.66

CCO[C@@H]1COCC[C@H]1OC[C@@]1(C)c2nnsc2C[C@H]1Br:

conformer	shape	relative energy (kcal/mol)
1	C1-C2-O3-C4 -174°; C2-O3-C4-C5 -83°; C8-C9-O10-C11 -151°; C9-O10-C11-C12 176°; O10-C11-C12-C13 180°; O3 on C4 equatorial; O10 on C9 equatorial	0.00
2	C1-C2-O3-C4 -85°; C2-O3-C4-C5 -91°; C8-C9-O10-C11 -152°; C9-O10-C11-C12 145°; O10-C11-C12-C13 179°; O3 on C4 equatorial; O10 on C9 equatorial	1.34
3	C1-C2-O3-C4 -78°; C2-O3-C4-C5 -82°; C8-C9-O10-C11 69°; C9-O10-C11-C12 179°; O10-C11-C12-C13 179°; O3 on C4 equatorial; O10 on C9 equatorial	3.49
4	C1-C2-O3-C4 172°; C2-O3-C4-C5 56°; C8-C9-O10-C11 -157°; C9-O10-C11-C12 167°; O10-C11-C12-C13 179°; O3 on C4 equatorial; O10 on C9 equatorial	3.84